# Calculated isomers (gas phase, 298.15 K)

## C11H12O2S (±0.2 kcal/mol)

isomer                           enthalpy above the lowest of these (kcal/mol)
O=C1O[C@@H](Cc2ccccc2)C[C@H]1S   0.9
O=C1O[C@@H](Cc2ccccc2)C[C@@H]1S  0.0

## C8H13NO3 (±0.2 kcal/mol)

isomer                        enthalpy above the lowest of these (kcal/mol)
CO[C@@]1(C#N)CC[C@H](CO)CO1   0.4
CO[C@@]1(C#N)CC[C@@H](CO)CO1  0.0

## C13H17N3O3 (±0.3 kcal/mol)

isomer                                            enthalpy above the lowest of these (kcal/mol)
C#C[C@@H](OC(=O)[C@@H]1CC[C@@H]1C(C)(C)C)c1nnon1  2.8
C#C[C@@H](OC(=O)[C@@H]1CC[C@H]1C(C)(C)C)c1nnon1   0.0
C#C[C@@H](OC(=O)[C@H]1CC[C@@H]1C(C)(C)C)c1nnon1   0.6
C#C[C@@H](OC(=O)[C@H]1CC[C@H]1C(C)(C)C)c1nnon1    3.1

## C7H13F2N3O2S (±0.2 kcal/mol)

isomer                                   enthalpy above the lowest of these (kcal/mol)
NC(N)(O)[C@@]1(C(F)F)CS[C@H](/C=N\O)C1   0.2
NC(N)(O)[C@@]1(C(F)F)CS[C@H](/C=N/O)C1   0.0
NC(N)(O)[C@@]1(C(F)F)CS[C@@H](/C=N/O)C1  0.2
NC(N)(O)[C@@]1(C(F)F)CS[C@@H](/C=N\O)C1  0.1

## C10H20 (±0.2 kcal/mol)

isomer                  enthalpy above the lowest of these (kcal/mol)
CC[C@@H]1CCCC[C@@H]1CC  0.6
CC[C@@H]1CCCC[C@H]1CC   0.0

## C5H9F2NO3 (±0.5 kcal/mol)

isomer                         enthalpy above the lowest of these (kcal/mol)
NCCOC(=O)OCC(F)F               21.0
CO[C@@](O)(CC(F)F)C(N)=O       13.0
O=C(O)[C@@H](NCCO)C(F)F        21.7
NC(=O)[C@@H](O)[C@H](O)CC(F)F  6.4
N[C@@](O)(CC(=O)O)CC(F)F       0.0
O=C(O)[C@@H](CCO)NC(F)F        11.4

## C7H12O3 (±0.5 kcal/mol)

isomer                   enthalpy above the lowest of these (kcal/mol)
O=C(CCCC1CC1)OO          74.6
COC(=O)[C@@H](C)CC(C)=O  0.0

## C9H8F3NO3 (±0.7 kcal/mol)

isomer                                  enthalpy above the lowest of these (kcal/mol)
O=[N+]([O-])c1ccc(CCOC(F)(F)F)cc1       70.8
N[C@@H](O)OC(=O)c1ccccc1C(F)(F)F        0.0
C[C@@H](Oc1ccccc1C(F)(F)F)[N+](=O)[O-]  77.1
O=C(O)[C@@H](Cc1ccncc1)OC(F)(F)F        4.6
O=[N+]([O-])c1ccc(COCC(F)(F)F)cc1       83.3
O=C(O)[C@@H](COC(F)(F)F)c1ccncc1        3.1
O/N=C(/COC(F)(F)F)Oc1ccccc1             59.3
CON(C(=O)O)c1ccc(C(F)(F)F)cc1           38.9